A relaxed molecule, calculated positions (Å). Atoms in no particular order

{"atoms": ["N", "H", "N", "H", "C", "F", "C", "C", "F", "F", "H", "H", "H", "C"],
 "positions": [[0.074, 1.325, 0.844], [-0.238, 0.995, 1.748], [0.97, 1.124, -2.41], [-0.575, 2.031, 0.522], [1.132, -0.828, 0.438], [-1.692, -0.929, 0.852], [0.604, 0.725, -1.389], [-1.23, -0.442, -0.304], [-2.121, 0.443, -0.751], [-1.174, -1.445, -1.176], [1.212, -1.667, -0.248], [0.792, -1.19, 1.406], [2.102, -0.357, 0.553], [0.146, 0.214, -0.084]]}

Bonds of each atom but hydrogen, with their lengths:
N1: H2 1.012, H4 1.012, C14 1.449
N3: C7 1.156
C5: H11 1.087, H12 1.088, H13 1.084, C14 1.527
F6: C8 1.337
C7: N3 1.156, C14 1.474
C8: F6 1.337, F9 1.333, F10 1.330, C14 1.540
F9: C8 1.333
F10: C8 1.330
C14: N1 1.449, C5 1.527, C7 1.474, C8 1.540

Triple bond: N3#C7

SMILES: C[C@@](N)(C#N)C(F)(F)F

Atoms in the order of the SMILES: C5, C14, N1, C7, N3, C8, F10, F6, F9